Reaction enthalpies from bond strengths, computed (isolated molecules, 298.15 K, bond dissociation enthalpies in kJ/mol, ±2 kJ/mol)

CC(=O)CCC(=O)C(=O)CCCO + C -> CC(=O)CCC(C)=O + O=CCCCO: ΔH 20.5 kJ/mol
  broken: C-C in CC(=O)CCC(=O)C(=O)CCCO 316.2, C-H in C 438.0
  formed: C-C in CC(=O)CCC(C)=O 359.9, C-H in O=CCCCO 373.8

CC(=O)CCC(=O)C(=O)CCO + CCl -> CC(C)=O + O=C(CCO)C(=O)CCCl: ΔH 6.9 kJ/mol
  broken: C-C in CC(=O)CCC(=O)C(=O)CCO 360.6, C-Cl in CCl 349.7
  formed: C-C in CC(C)=O 352.2, C-Cl in O=C(CCO)C(=O)CCCl 351.2

CC(=O)CCC(=O)C(=O)C[Si](C)(C)C + OO -> CC(=O)CCC(=O)C(=O)O + C[Si](C)(C)CO: ΔH -242.2 kJ/mol
  broken: C-C in CC(=O)CCC(=O)C(=O)C[Si](C)(C)C 365.5, O-O in OO 209.5
  formed: C-O in CC(=O)CCC(=O)C(=O)O 452.2, C-O in C[Si](C)(C)CO 365.0

CC(=O)NCC(=O)C(=O)C[Si](C)(C)C + O -> CC(=O)NCC(=O)C(=O)O + C[Si](C)(C)C: ΔH -12.2 kJ/mol
  broken: C-C in CC(=O)NCC(=O)C(=O)C[Si](C)(C)C 366.5, O-H in O 496.4
  formed: C-O in CC(=O)NCC(=O)C(=O)O 451.0, C-H in C[Si](C)(C)C 424.1

CC(C)(C)CC(=O)C(=O)CCO + [H][H] -> CC(C)C + CC(=O)C(=O)CCO: ΔH -34.8 kJ/mol
  broken: C-C in CC(C)(C)CC(=O)C(=O)CCO 332.6, H-H in [H][H] 435.4
  formed: C-H in CC(C)C 404.9, C-H in CC(=O)C(=O)CCO 397.9

CC(C)(C)CC(=O)C(=O)COc1ccccc1 + Cl -> Clc1ccccc1 + CC(C)(C)CC(=O)C(=O)CO: ΔH -5.2 kJ/mol
  broken: C-O in CC(C)(C)CC(=O)C(=O)COc1ccccc1 423.0, Cl-H in Cl 431.1
  formed: C-Cl in Clc1ccccc1 405.4, O-H in CC(C)(C)CC(=O)C(=O)CO 453.9